**Electron affinities of radicals, computed (gas phase, 298.15 K, machine-learned potential, ±0.02 eV)**

radical,anion,electron affinity (eV)
[NH]Cc1cccc(OCC(=O)O)c1,[NH-]Cc1cccc(OCC(=O)O)c1,1.362
NCc1cccc(O[CH]C(=O)O)c1,NCc1cccc(O[CH-]C(=O)O)c1,1.877
NCc1cccc(OCC([O])=O)c1,NCc1cccc(OCC(=O)[O-])c1,3.891